## Computed proton affinities (isolated molecules, 298.15 K, ±2 kJ/mol)

### CCc1ncccc1-c1ccccc1

{"ion_formed": "CCc1[nH+]cccc1-c1ccccc1", "atom": "N", "proton_affinity_kj_per_mol": 966.6}

### CS(=O)(=O)CC=CC(=O)CN

{"ion_formed": "CS(=O)(=O)CC=CC(=O)C[NH3+]", "atom": "N", "proton_affinity_kj_per_mol": 920.4}
{"ion_formed": "CS(=O)(=O)CC=CC(=[OH+])CN", "atom": "O", "proton_affinity_kj_per_mol": 891.2}

### C#Cc1cccc(CCC(C)=O)c1

{"ion_formed": "C#Cc1cccc(CCC(C)=[OH+])c1", "atom": "O", "proton_affinity_kj_per_mol": 855.8}

### N#Cc1cccc2cc(C=O)[nH]c12

{"ion_formed": "N#Cc1cccc2cc(C=[OH+])[nH]c12", "atom": "O", "proton_affinity_kj_per_mol": 843.0}
{"ion_formed": "[NH+]#Cc1cccc2cc(C=O)[nH]c12", "atom": "N", "proton_affinity_kj_per_mol": 812.0}

### CC(Cc1ccccc1)C(=O)O

{"ion_formed": "CC(Cc1ccccc1)C(O)=[OH+]", "atom": "O", "proton_affinity_kj_per_mol": 846.1}

### C#CN1CCN(C=C)CC1

{"ion_formed": "C#CN1CC[NH+](C=C)CC1", "atom": "N", "proton_affinity_kj_per_mol": 906.7}
{"ion_formed": "C#C[NH+]1CCN(C=C)CC1", "atom": "N", "proton_affinity_kj_per_mol": 875.8}

### COC1CCN(C(=O)O)C1

{"ion_formed": "COC1CCN(C(O)=[OH+])C1", "atom": "O", "proton_affinity_kj_per_mol": 883.1}

### c1cc(Cc2cnc(CC3CCCCC3)cn2)c2nc[nH]c2c1

{"ion_formed": "c1cc(Cc2cnc(CC3CCCCC3)c[nH+]2)c2nc[nH]c2c1", "atom": "N", "proton_affinity_kj_per_mol": 1002.9}
{"ion_formed": "c1cc(Cc2cnc(CC3CCCCC3)cn2)c2[nH+]c[nH]c2c1", "atom": "N", "proton_affinity_kj_per_mol": 994.9}
{"ion_formed": "c1cc(Cc2c[nH+]c(CC3CCCCC3)cn2)c2nc[nH]c2c1", "atom": "N", "proton_affinity_kj_per_mol": 967.2}

### CC(C)(C)c1ccc2nc(C=O)[nH]c2c1

{"ion_formed": "CC(C)(C)c1ccc2[nH+]c(C=O)[nH]c2c1", "atom": "N", "proton_affinity_kj_per_mol": 928.9}
{"ion_formed": "CC(C)(C)c1ccc2nc(C=[OH+])[nH]c2c1", "atom": "O", "proton_affinity_kj_per_mol": 858.8}

### CS(=O)(=O)COC(=N)CF

{"ion_formed": "CS(=O)(=O)COC(=[NH2+])CF", "atom": "N", "proton_affinity_kj_per_mol": 903.5}

### CC=Cc1cccc(N)c1

{"ion_formed": "CC=Cc1cccc([NH3+])c1", "atom": "N", "proton_affinity_kj_per_mol": 890.9}

### CN(C=CS(C)(=O)=O)CCO

{"ion_formed": "C[NH+](C=CS(C)(=O)=O)CCO", "atom": "N", "proton_affinity_kj_per_mol": 910.0}
{"ion_formed": "CN(C=CS(C)(=O)=[OH+])CCO", "atom": "O", "proton_affinity_kj_per_mol": 886.8}